Reaction thermochemistry (computed, gas phase, 298.15 K, from a machine-learned potential, ±3 kJ/mol):

| reaction | reaction enthalpy (kJ/mol) | Gibbs energy of reaction (kJ/mol) | log10 K |
| --- | --- | --- | --- |
| Oc1ccncc1Cl + O[N+](=O)[O-] (nitric acid) ⇌ O=[N+]([O-])c1cc(O)c(Cl)cn1 + O (water) | -114.5 | -109.0 | 19.1 |
| Oc1ccncc1Cl + ClCl (chlorine) ⇌ Oc1c(Cl)cncc1Cl + Cl (hydrogen chloride) | -109.6 | -107.6 | 18.8 |
| Oc1ccncc1O + ClCl (chlorine) ⇌ Oc1ccnc(Cl)c1O + Cl (hydrogen chloride) | -137.8 | -134.4 | 23.6 |
| Oc1ccncc1O + O[N+](=O)[O-] (nitric acid) ⇌ O=[N+]([O-])c1nccc(O)c1O + O (water) | -140.3 | -131.7 | 23.1 |
| Oc1cnccc1Cl + O[N+](=O)[O-] (nitric acid) ⇌ O=[N+]([O-])c1cc(Cl)c(O)cn1 + O (water) | -116.9 | -111.4 | 19.5 |
| Oc1cnccc1Cl + O[N+](=O)[O-] (nitric acid) ⇌ O=[N+]([O-])c1nccc(Cl)c1O + O (water) | -121.4 | -114.0 | 20.0 |
| Oc1cnccc1F + ClCl (chlorine) ⇌ Oc1cncc(Cl)c1F + Cl (hydrogen chloride) | -107.6 | -105.7 | 18.5 |
| Oc1cnccc1F + O[N+](=O)[O-] (nitric acid) ⇌ O=[N+]([O-])c1cncc(O)c1F + O (water) | -88.1 | -82.8 | 14.5 |
| Sc1ccncc1Br + O[N+](=O)[O-] (nitric acid) ⇌ O=[N+]([O-])c1nccc(S)c1Br + O (water) | -97.1 | -92.3 | 16.2 |
| Sc1ccncc1Br + O[N+](=O)[O-] (nitric acid) ⇌ O=[N+]([O-])c1cc(S)c(Br)cn1 + O (water) | -113.9 | -108.2 | 19.0 |
| Sc1cnccc1Cl + ClCl (chlorine) ⇌ Sc1c(Cl)ccnc1Cl + Cl (hydrogen chloride) | -126.3 | -121.6 | 21.3 |
| Sc1cnccc1Cl + O[N+](=O)[O-] (nitric acid) ⇌ O=[N+]([O-])c1nccc(Cl)c1S + O (water) | -104.4 | -96.5 | 16.9 |
| Brc1c[nH]cn1 + ClCl (chlorine) ⇌ Clc1nc(Br)c[nH]1 + Cl (hydrogen chloride) | -111.6 | -109.9 | 19.2 |
| Brc1c[nH]cn1 + Cl (hydrogen chloride) ⇌ Clc1c[nH]cn1 + Br (hydrogen bromide) | 3.7 | 3.7 | -0.7 |
| Brc1ncc[nH]1 + ClCl (chlorine) ⇌ Clc1c[nH]c(Br)n1 + Cl (hydrogen chloride) | -112.7 | -110.9 | 19.4 |
| Brc1ncc[nH]1 + ClCl (chlorine) ⇌ Clc1cnc(Br)[nH]1 + Cl (hydrogen chloride) | -106.1 | -104.6 | 18.3 |